## Tautomers (computed, isolated molecules, 298.15 K, ±0.02 eV)

| tautomer A | tautomer B | ΔH (A to B) (eV) | ΔG (A to B) (eV) |
| --- | --- | --- | --- |
| COC(=O)CNS(=O)(=O)CCl | COC(O)=CNS(=O)(=O)CCl | 0.946 | 0.944 |